## Calculated tautomers (isolated molecules, 298.15 K, ±0.016 eV)

tautomer A: tautomer B | ΔH (A to B) (eV) | ΔG (A to B) (eV) | B at equilibrium (%)
- O=C(C=CCS)CF: OC(C=CCS)=CF | 0.304 | 0.334 | <1
- C=CC1CC(F)OC1=O: C=CC1=C(O)OC(F)C1 | 0.741 | 0.724 | <1
- COC(=O)NC(N)=O: COC(O)=NC(N)=O | 0.494 | 0.522 | <1
- COC(=O)NC(N)=O: COC(=O)NC(=N)O | 0.659 | 0.687 | <1
- COC(=O)NC(N)=O: COC(O)=NC(=N)O | 1.068 | 1.125 | <1
- COC(=O)NC(N)=O: COC(=O)N=C(N)O | 0.466 | 0.488 | <1
- Nc1cc(CO)n[nH]1: NC1=NN=C(CO)C1 | 0.515 | 0.529 | <1
- Nc1cc(CO)n[nH]1: N=C1CC(CO)=NN1 | 0.524 | 0.536 | <1
- Nc1cc(CO)n[nH]1: Nc1cc(CO)[nH]n1 | -0.072 | -0.058 | 90
- Nc1cc(CO)n[nH]1: N=c1cc(CO)[nH][nH]1 | 0.828 | 0.863 | <1
- CC(=O)C(C)CCO: CC(O)=C(C)CCO | 0.474 | 0.471 | <1
- CC(=O)C(C)CCO: C=C(O)C(C)CCO | 0.532 | 0.569 | <1
- N#CCC(=O)C=CCF: N#CC=C(O)C=CCF | 0.087 | 0.109 | 1
- Fc1cc(Cl)n[nH]1: Fc1cc(Cl)[nH]n1 | -0.097 | -0.097 | 98
- Sc1cc(Br)[nH]n1: SC1=NN=C(Br)C1 | 0.668 | 0.676 | <1
- Sc1cc(Br)[nH]n1: S=C1CC(Br)=NN1 | 0.297 | 0.314 | <1
- Sc1cc(Br)[nH]n1: S=c1cc(Br)[nH][nH]1 | 0.515 | 0.546 | <1
- Sc1cc(Br)[nH]n1: Sc1cc(Br)n[nH]1 | -0.040 | -0.034 | 79